Calculated interaction energies of ethylene (C=C) and isobutane (CC(C)C), C···C (gas phase, molecules kept rigid in the shapes that they have in contact, zero with the same shapes far apart, from a machine-learned potential, ±0.1 kcal/mol):

distance (Å)	interaction energy (kcal/mol)
3.43	-0.6
3.63	-1.2
3.83	-1.3
4.03	-1.2
4.23	-1.1
4.53	-0.8
4.83	-0.6
5.33	-0.4
5.83	-0.2
6.83	-0.1
7.83	0.0
9.83	0.0